# Tautomeric equilibria (computed, gas phase, 298.15 K, ±0.018 eV)

tautomer A        tautomer B        ΔH (A to B) (eV)  ΔG (A to B) (eV)
C=CCN=C(O)CF      C=CCNC(=O)CF      -0.706            -0.707
C=CCNC(O)=CF      C=CCNC(=O)CF      -1.195            -1.207
C=CCN=C(O)COC     C=CCNC(=O)COC     -0.637            -0.665
C=CCNC(O)=COC     C=CCNC(=O)COC     -1.116            -1.133
C=CCNC(O)=CSC     C=CCNC(=O)CSC     -0.835            -0.826
C=CCN=C(O)CSC     C=CCNC(=O)CSC     -0.596            -0.603
CC#CC=C(O)NCF     CC#CCC(=O)NCF     -0.687            -0.698
CC#CCC(O)=NCF     CC#CCC(=O)NCF     -0.664            -0.675
CC#CCN=C(O)CO     CC#CCNC(=O)CO     -0.538            -0.588
CC#CCNC(O)=CO     CC#CCNC(=O)CO     -1.121            -1.158
CC#CCNC(O)C=O     CC#CCNC(=O)CO     -0.815            -0.838
C=C(O)NCC#CC      CC#CCNC(C)=O      -1.061            -1.106
CC#CCN=C(C)O      CC#CCNC(C)=O      -0.553            -0.604
CC(=O)CC(O)=NCN   CC(=O)CC(=O)NCN   -0.590            -0.596
CC(O)=CC(O)=NCN   CC(=O)CC(=O)NCN   -0.447            -0.519
C=C(O)CC(=O)NCN   CC(=O)CC(=O)NCN   -0.449            -0.483
CC(O)=CC(=O)NCN   CC(=O)CC(=O)NCN   0.061             0.026
CC(=O)CCN=C(C)O   CC(=O)CCNC(C)=O   -0.543            -0.607
C=C(O)CCN=C(C)O   CC(=O)CCNC(C)=O   -1.068            -1.129
C=C(O)NCCC(C)=O   CC(=O)CCNC(C)=O   -1.167            -1.218
C=C(O)CCNC(=C)O   CC(=O)CCNC(C)=O   -1.638            -1.698
CC(O)=CNC(O)C=O   CC(=O)CNC(=O)CO   -1.249            -1.299
CC(=O)CN=C(O)CO   CC(=O)CNC(=O)CO   -0.594            -0.659
CC(=O)CNC(O)=CO   CC(=O)CNC(=O)CO   -1.195            -1.212
C=C(O)CNC(=O)CO   CC(=O)CNC(=O)CO   -0.494            -0.562
C=C(O)CN=C(O)CS   CC(=O)CNC(=O)CS   -1.107            -1.171
CC(O)=CN=C(O)CS   CC(=O)CNC(=O)CS   -0.745            -0.810
CC(=O)CN=C(O)CS   CC(=O)CNC(=O)CS   -0.627            -0.689
C=C(O)CNC(O)C=S   CC(=O)CNC(=O)CS   -1.754            -1.855
C=C(O)NCBr        CC(=O)NCBr        -0.960            -1.005
CC(O)=NCBr        CC(=O)NCBr        -0.536            -0.571
CC(O)=NCC(F)(F)F  CC(=O)NCC(F)(F)F  -0.542            -0.566
C=C(O)NCC(F)(F)F  CC(=O)NCC(F)(F)F  -1.092            -1.132